## Conformers, computed (gas phase, atoms numbered as in the SMILES, hydrogens last, from a machine-learned potential, ±0.4 kJ/mol)

### CC(C)(C)/C(CC1CC1)=N/O

| conformer | shape | energy above the lowest (kJ/mol) |
| --- | --- | --- |
| 1 | C1-C2-C5-C6 -173°; C2-C5-C6-C7 111°; C5-C6-C7-C8 -165°; C5-N10-O11-H28 -178° | 0.00 |
| 2 | C1-C2-C5-C6 -50°; C2-C5-C6-C7 96°; C5-C6-C7-C8 160°; C5-N10-O11-H28 -178° | 0.75 |
| 3 | C1-C2-C5-C6 -29°; C2-C5-C6-C7 -72°; C5-C6-C7-C8 -143°; C5-N10-O11-H28 178° | 5.00 |

### O=Cc1ccnc(C(=O)NC2CCCCC2)n1

| conformer | shape | energy above the lowest (kJ/mol) |
| --- | --- | --- |
| 1 | O1-C2-C3-C4 -1°; N6-C7-C8-O9 176°; C7-C8-N10-C11 177°; C8-N10-C11-C12 156°; N10 on C11 equatorial | 0.00 |
| 2 | O1-C2-C3-C4 -1°; N6-C7-C8-O9 4°; C7-C8-N10-C11 -177°; C8-N10-C11-C12 80°; N10 on C11 equatorial | 2.80 |
| 3 | O1-C2-C3-C4 -1°; N6-C7-C8-O9 177°; C7-C8-N10-C11 177°; C8-N10-C11-C12 -77°; N10 on C11 axial | 3.01 |
| 4 | O1-C2-C3-C4 -1°; N6-C7-C8-O9 -5°; C7-C8-N10-C11 179°; C8-N10-C11-C12 -78°; N10 on C11 axial | 5.71 |

### CC(=O)O[C@@H]1CCCC[C@@H]1C#N

| conformer | shape | energy above the lowest (kJ/mol) |
| --- | --- | --- |
| 1 | C1-C2-O4-C5 -180°; C2-O4-C5-C6 -161°; O4 on C5 equatorial; C11 on C10 axial | 0.00 |
| 2 | C1-C2-O4-C5 178°; C2-O4-C5-C6 -82°; O4 on C5 equatorial; C11 on C10 axial | 3.10 |
| 3 | C1-C2-O4-C5 -180°; C2-O4-C5-C6 -161° | 26.60 |